# Conformers of O=Cc1cc(NC(=O)C2Cc3ccccc3C2)cc2nc[nH]c12 (computed, gas phase, atoms numbered as in the SMILES, hydrogens last, machine-learned potential, ±0.004 eV)

| conformer | shape | energy above the lowest (eV) |
| --- | --- | --- |
| 1 | O1-C2-C3-C4 -180°; C4-C5-N6-C7 -1°; C5-N6-C7-O8 -1°; N6-C7-C9-C10 -64° | 0.000 |
| 2 | O1-C2-C3-C4 180°; C4-C5-N6-C7 1°; C5-N6-C7-O8 0°; N6-C7-C9-C10 -121° | 0.020 |
| 3 | O1-C2-C3-C4 -180°; C4-C5-N6-C7 -178°; C5-N6-C7-O8 0°; N6-C7-C9-C10 119° | 0.068 |
| 4 | O1-C2-C3-C4 180°; C4-C5-N6-C7 0°; C5-N6-C7-O8 -1°; N6-C7-C9-C10 -73° | 0.074 |
| 5 | O1-C2-C3-C4 -180°; C4-C5-N6-C7 -1°; C5-N6-C7-O8 -3°; N6-C7-C9-C10 -70° | 0.074 |